Conformers (calculated, gas phase, atoms numbered as in the SMILES, hydrogens last, ±0.1 kcal/mol):

CN(C)[C@H]1C(=O)NC(=O)[C@@H]1C#N

conformer	shape	relative energy (kcal/mol)
1	C1-N2-C4-C5 79°	0.00
2	C1-N2-C4-C5 -59°	0.41

CN(C)[C@H]1C(=O)NC(=O)[C@@H]1CC#N

conformer	shape	relative energy (kcal/mol)
1	C1-N2-C4-C5 80°; C8-C10-C11-C12 -66°	0.00
2	C1-N2-C4-C5 83°; C8-C10-C11-C12 -178°	1.41
3	C1-N2-C4-C5 78°; C8-C10-C11-C12 76°	2.49
4	C1-N2-C4-C5 173°; C8-C10-C11-C12 177°	2.57
5	C1-N2-C4-C5 174°; C8-C10-C11-C12 79°	4.78